Deprotonation enthalpies (computed, gas phase, 298.15 K, ±0.02 eV)

**O=C(O)CC(O)CCO**

ion formed	atom	deprotonation enthalpy (eV)
O=C([O-])CC(O)CCO	O	14.378
O=C(O)[CH-]C(O)CCO	C	15.330

**O=CCC(O)CBr**

ion formed	atom	deprotonation enthalpy (eV)
O=C[CH-]C(O)CBr	C	15.065
O=CCC([O-])CBr	O	15.401